# Enthalpies of isomers, calculated (gas phase, 298.15 K)

## C7H13F3N2 (±0.9 kJ/mol)

isomer,ΔH relative to the lowest isomer listed (kJ/mol)
NN[C@H]1CCCC[C@@H]1C(F)(F)F,0
NN[C@H]1CCCC[C@H]1C(F)(F)F,9

## C7H16N2O3Si (±2 kJ/mol)

isomer,ΔH relative to the lowest isomer listed (kJ/mol)
C[Si](C)(C)[C@H](N)C(=O)NCC(=O)O,0
CN(C[Si](C)(C)C)C(=O)C[N+](=O)[O-],363
CO/C(C[Si](C)(C)C)=N/C[N+](=O)[O-],395
CO/C(C[N+](=O)[O-])=N/C[Si](C)(C)C,429

## C15H23N5O (±4 kJ/mol)

isomer,ΔH relative to the lowest isomer listed (kJ/mol)
CC(C)[C@H]1C[C@H]2CC[C@@H](NC(=O)c3cnnc(N)c3)[C@H]2N1,0
CC[C@H](CC[C@@H]1C[C@H](/C=N/O)CCN1)c1ncc(C#N)[nH]1,129
CC(=O)NC#C[C@H](CN1CCCNC1)[C@H](N)c1ccc[nH]1,191

## C16H22O (±1.1 kJ/mol)

isomer,ΔH relative to the lowest isomer listed (kJ/mol)
CC(C)(C)C/C=C/C(=O)CCc1ccccc1,0
CC(C)(C)C/C=C\C(=O)CCc1ccccc1,14

## C12H14ClNO2 (±3 kJ/mol)

isomer,ΔH relative to the lowest isomer listed (kJ/mol)
CN(C[C@H]1CO1)C(=O)Cc1ccc(Cl)cc1,0
O=[N+]([O-])c1ccc([C@H]2CC[C@@H](CCl)C2)cc1,127
C=C(C)[C@H](Cl)CCc1ccc([N+](=O)[O-])cc1,174

## C9H17NO (±2 kJ/mol)

isomer,ΔH relative to the lowest isomer listed (kJ/mol)
CC(=O)CC[C@H](N)C1CCC1,0
C=C(C)/C(CC(C)(C)C)=N/O,92

## C8H12O3 (±0.9 kJ/mol)

isomer,ΔH relative to the lowest isomer listed (kJ/mol)
O=C[C@@H]1CC[C@@H](C(=O)O)CC1,0
O=C[C@@H]1CC[C@H](C(=O)O)CC1,2

## C15H19N3O (±3 kJ/mol)

isomer,ΔH relative to the lowest isomer listed (kJ/mol)
O=C(NC1CCC1)c1ncc2c(n1)C[C@H]1CCC[C@@H]21,0
c1ccc2nc(CNC[C@H]3CCCOC3)cnc2c1,41
CN(C)[C@](N)(OCc1ccccn1)c1ccccc1,55